**Reaction thermochemistry, calculated (isolated molecules, 298.15 K, from a machine-learned potential, ±0.6 kcal/mol)**

reaction: reaction enthalpy (kcal/mol)
- COCC(=O)N(C)CCCCl → C=CCN(C)C(=O)COC + hydrogen chloride, Cl: 15.2
- C=CCN(C)C=O + CCOC → C=CCN(C)C(=O)COC + methane, C: -4.0
- O=S(CCl)c1ccc(F)s1 + hydrogen chloride, Cl → CS(=O)c1ccc(F)s1 + chlorine, ClCl: 25.4
- CS(=O)c1cc(Cl)c(F)s1 + hydrogen chloride, Cl → CS(=O)c1ccc(F)s1 + chlorine, ClCl: 25.5
- methylamine, CN + Cc1c[nH]c2cc(C3CC3)ccc12 → NCc1c[nH]c2cc(C3CC3)ccc12 + methane, C: -4.1
- NCc1c[nH]c2cc(C3(Cl)CC3)ccc12 + hydrogen chloride, Cl → NCc1c[nH]c2cc(C3CC3)ccc12 + chlorine, ClCl: 29.0